# Computed enthalpies of isomers (gas phase, 298.15 K)

## C8H8N2SSi (±0.5 kcal/mol)

isomer: relative enthalpy (kcal/mol)
[SiH3]c1nccc(-c2cccs2)n1: 1.5
[SiH3]c1ccnc(-c2cccs2)n1: 0.0

## C5H8FNO (±0.4 kcal/mol)

C=C(C)C[C@H](F)N=O: 67.2
FC[C@H]1N[C@@H]1[C@@H]1CO1: 58.2
C=CC/C(CF)=N\O: 55.0
OC/C=C/C=N/CF: 30.8
COC[C@H](C#N)CF: 24.4
CC(=O)C/N=C/CF: 22.1
CC(=O)N[C@H]1C[C@H]1F: 17.8
CC[C@H]1NC(=O)[C@H]1F: 12.3
CC(=O)C(=N)CCF: 12.2
C/C=N/C(=O)CCF: 11.1
CCCC(=O)/N=C/F: 7.4
O=CN1CC[C@H](F)C1: 0.0

## C14H21OP (±0.3 kcal/mol)

CP(C)[C@@H]1CC[C@H](Oc2ccccc2)CC1: 0.2
CP(C)[C@@H]1CC[C@@H](Oc2ccccc2)CC1: 0.0

## C11H13NO3 (±0.7 kcal/mol)

COCC(=O)c1cccc(NC(C)=O)c1: 22.0
CC(=O)C[C@H](OC(C)=O)c1ccncc1: 12.7
CCC(=O)Nc1cccc(OC(C)=O)c1: 0.0